**Proton affinities of C1=C(Oc2ccccc2)CCC1, computed (gas phase, 298.15 K, from a machine-learned potential, ±2 kJ/mol)**

ion formed,atom,proton affinity (kJ/mol)
C1=C([OH+]c2ccccc2)CCC1,O,787